Calculated bonds broken and formed (isolated molecules, 298.15 K, bond dissociation enthalpies in kJ/mol, ±3 kJ/mol):

NCC1CCC(C(N)=O)C1 + ammonia, N → hydrazine, NN + NCC1CCC(C=O)C1
Broken: N-C in NCC1CCC(C(N)=O)C1 418.6, N-H in ammonia, N 448.6
Formed: N-N in hydrazine, NN 273.5, C-H in NCC1CCC(C=O)C1 375.6
ΔH = 867.2 - 649.1 = 218.1 kJ/mol

CC(C)c1ccc2cccc(C(C)(C)C)c2c1 + chloromethane, CCl → methane, C + CC(C)c1cc(Cl)c2cccc(C(C)(C)C)c2c1
Broken: H-C in CC(C)c1ccc2cccc(C(C)(C)C)c2c1 470.8, C-Cl in chloromethane, CCl 349.7
Formed: H-C in methane, C 438.0, C-Cl in CC(C)c1cc(Cl)c2cccc(C(C)(C)C)c2c1 404.2
ΔH = 820.5 - 842.2 = -21.7 kJ/mol